# Calculated vibrations (gas phase, harmonic)

## CN(COC(F)(F)F)c1cc(CSc2ccccc2)[nH]c1CF, C15H16F4N2OS

Vibrational wavenumbers, cm⁻¹: 5, 9, 10, 23, 40, 41, 54, 76, 81, 111, 134, 146, 158, 178, 196, 211, 239, 255, 296, 311, 356, 383, 411, 412, 418, 441, 448, 491, 500, 508, 573, 600, 620, 623, 627, 635, 691, 703, 708, 709, 725, 738, 760, 805, 830, 857, 864, 899, 937, 975, 983, 988, 990, 995, 1008, 1017, 1028, 1043, 1083, 1093, 1120, 1136, 1155, 1158, 1171, 1173, 1176, 1195, 1218, 1252, 1256, 1258, 1276, 1288, 1305, 1322, 1339, 1342, 1394, 1408, 1442, 1458, 1462, 1472, 1479, 1492, 1500, 1510, 1512, 1520, 1525, 1564, 1622, 1631, 1650, 3018, 3056, 3070, 3080, 3096, 3121, 3135, 3137, 3151, 3180, 3187, 3196, 3203, 3209, 3263, 3650
Zero-point energy: 781 kJ/mol
Entropy at 298.15 K (vibrations below 60 cm^-1 counted as 60): 661.0 J/(mol K)
Rotational constants (GHz): 0.309, 0.148, 0.132

## COC(=O)c1cc(SC)cc(C2CC2)c1, C12H14O2S

Vibrational wavenumbers, cm⁻¹: 41, 42, 50, 96, 104, 123, 139, 160, 186, 210, 214, 255, 299, 301, 347, 354, 384, 436, 506, 527, 574, 588, 695, 743, 751, 782, 788, 832, 849, 873, 885, 900, 921, 939, 962, 976, 990, 1012, 1036, 1052, 1076, 1087, 1133, 1142, 1152, 1186, 1207, 1209, 1225, 1248, 1289, 1325, 1345, 1360, 1401, 1465, 1477, 1477, 1481, 1483, 1495, 1496, 1508, 1522, 1630, 1643, 1775, 3048, 3066, 3139, 3144, 3147, 3148, 3150, 3164, 3174, 3179, 3211, 3230, 3231, 3244
Zero-point energy: 616 kJ/mol
Entropy at 298.15 K (vibrations below 60 cm^-1 counted as 60): 522.0 J/(mol K)
Rotational constants (GHz): 0.545, 0.400, 0.236

## CC(=O)/C(=C/c1ccccc1)c1c(C#N)ccc(NO)c1F, C17H13FN2O2

Vibrational wavenumbers, cm⁻¹: 26, 32, 45, 60, 74, 85, 88, 121, 126, 142, 170, 175, 191, 224, 260, 281, 310, 316, 343, 365, 371, 408, 420, 438, 481, 503, 512, 515, 550, 600, 607, 621, 626, 635, 672, 693, 703, 715, 762, 774, 823, 844, 850, 855, 906, 916, 943, 953, 966, 989, 999, 1008, 1017, 1041, 1049, 1050, 1087, 1106, 1174, 1180, 1202, 1221, 1242, 1268, 1274, 1309, 1329, 1342, 1359, 1384, 1402, 1410, 1470, 1479, 1483, 1490, 1508, 1525, 1532, 1624, 1625, 1649, 1658, 1680, 1732, 2275, 3051, 3124, 3166, 3170, 3179, 3185, 3195, 3204, 3209, 3211, 3236, 3531, 3821
Zero-point energy: 691 kJ/mol
Entropy at 298.15 K (vibrations below 60 cm^-1 counted as 60): 610.3 J/(mol K)
Rotational constants (GHz): 0.389, 0.227, 0.185

## C[S@@](=O)[C@@H](c1ccccc1)C1CC1, C11H14OS

Vibrational wavenumbers, cm⁻¹: 48, 54, 64, 86, 135, 146, 209, 243, 267, 284, 326, 357, 381, 398, 411, 517, 619, 626, 695, 712, 736, 762, 803, 829, 856, 860, 876, 930, 948, 953, 979, 988, 989, 1008, 1018, 1051, 1055, 1075, 1096, 1106, 1128, 1167, 1174, 1183, 1198, 1201, 1228, 1247, 1284, 1330, 1334, 1362, 1424, 1455, 1470, 1478, 1487, 1518, 1532, 1630, 1651, 3037, 3043, 3142, 3148, 3158, 3160, 3164, 3172, 3179, 3189, 3198, 3209, 3231, 3251
Zero-point energy: 588 kJ/mol
Entropy at 298.15 K (vibrations below 60 cm^-1 counted as 60): 474.2 J/(mol K)
Rotational constants (GHz): 1.065, 0.533, 0.423

## C=C[C@@H](O/C=C/C=O)SC, C7H10O2S

Vibrational wavenumbers, cm⁻¹: 40, 79, 98, 106, 117, 147, 156, 189, 239, 298, 333, 367, 423, 451, 543, 601, 703, 740, 829, 849, 919, 960, 966, 981, 983, 1012, 1016, 1019, 1117, 1152, 1190, 1250, 1270, 1318, 1346, 1360, 1389, 1430, 1454, 1475, 1490, 1684, 1695, 1744, 2911, 3051, 3072, 3143, 3156, 3160, 3176, 3176, 3210, 3255
Zero-point energy: 412 kJ/mol
Entropy at 298.15 K (vibrations below 60 cm^-1 counted as 60): 452.8 J/(mol K)
Rotational constants (GHz): 1.585, 0.626, 0.497

## C=C[C@@H](O/C=C\C=O)SC, C7H10O2S

Vibrational wavenumbers, cm⁻¹: 22, 62, 98, 106, 128, 141, 150, 199, 238, 248, 382, 390, 445, 484, 518, 603, 724, 736, 786, 794, 956, 963, 966, 978, 986, 1006, 1015, 1021, 1089, 1122, 1176, 1263, 1297, 1314, 1328, 1358, 1390, 1442, 1459, 1472, 1494, 1679, 1694, 1734, 2971, 3017, 3058, 3152, 3153, 3158, 3169, 3172, 3220, 3249
Zero-point energy: 411 kJ/mol
Entropy at 298.15 K (vibrations below 60 cm^-1 counted as 60): 453.5 J/(mol K)
Rotational constants (GHz): 2.041, 0.557, 0.515